Computed vibrations (isolated molecules, harmonic):

N#CCCC(=N)N, C4H7N3

Frequencies (harmonic, cm-1): 60, 83, 130, 261, 368, 381, 410, 445, 530, 540, 585, 787, 874, 895, 956, 1048, 1070, 1116, 1142, 1200, 1275, 1324, 1370, 1463, 1474, 1488, 1654, 1719, 2298, 3046, 3088, 3092, 3140, 3469, 3585, 3702
Zero-point energy: 299.5 kJ/mol
Entropy at 298.15 K (vibrations below 60 cm^-1 counted as 60): 363.4 J/(mol K)
Rotational constants (GHz): 8.274, 1.222, 1.080

N=C(N)CB(O)O, C2H7BN2O2

Frequencies (harmonic, cm-1): 72, 95, 190, 327, 402, 430, 441, 494, 541, 612, 636, 741, 783, 822, 868, 898, 904, 1036, 1085, 1121, 1151, 1196, 1222, 1373, 1424, 1456, 1460, 1634, 1720, 3022, 3118, 3509, 3537, 3645, 3710, 3853
Zero-point energy: 296.2 kJ/mol
Entropy at 298.15 K (vibrations below 60 cm^-1 counted as 60): 355.0 J/(mol K)
Rotational constants (GHz): 4.864, 1.700, 1.431

N=C(N)CC(=O)O, C3H6N2O2

Frequencies (harmonic, cm-1): 33, 86, 274, 288, 392, 409, 436, 497, 592, 620, 691, 835, 881, 928, 948, 974, 1098, 1151, 1240, 1305, 1309, 1442, 1472, 1540, 1652, 1714, 1827, 3058, 3112, 3182, 3515, 3605, 3730
Zero-point energy: 268.2 kJ/mol
Entropy at 298.15 K (vibrations below 60 cm^-1 counted as 60): 352.0 J/(mol K)
Rotational constants (GHz): 5.773, 1.782, 1.382

N=C(N)CC1CCC1, C6H12N2

Frequencies (harmonic, cm-1): 33, 70, 124, 173, 314, 368, 410, 436, 522, 563, 603, 697, 774, 800, 849, 891, 895, 915, 938, 970, 986, 1060, 1091, 1131, 1158, 1173, 1201, 1218, 1257, 1260, 1270, 1274, 1295, 1325, 1393, 1447, 1482, 1488, 1492, 1518, 1635, 1709, 3024, 3051, 3052, 3062, 3070, 3087, 3114, 3123, 3135, 3510, 3578, 3699
Zero-point energy: 470.8 kJ/mol
Entropy at 298.15 K (vibrations below 60 cm^-1 counted as 60): 379.3 J/(mol K)
Rotational constants (GHz): 4.426, 1.140, 1.075

N=C(N)CCN, C3H9N3

Frequencies (harmonic, cm-1): 73, 174, 241, 276, 368, 467, 514, 551, 640, 692, 802, 836, 865, 915, 987, 1030, 1097, 1152, 1168, 1193, 1282, 1324, 1371, 1420, 1459, 1475, 1519, 1638, 1659, 1702, 3010, 3036, 3083, 3105, 3503, 3513, 3522, 3590, 3670
Zero-point energy: 352.4 kJ/mol
Entropy at 298.15 K (vibrations below 60 cm^-1 counted as 60): 338.1 J/(mol K)
Rotational constants (GHz): 6.655, 2.427, 1.941

N=C(N)CCl, C2H5ClN2

Frequencies (harmonic, cm-1): 69, 235, 410, 441, 492, 563, 630, 782, 837, 893, 945, 1141, 1167, 1202, 1299, 1449, 1472, 1633, 1712, 3098, 3171, 3514, 3580, 3697
Zero-point energy: 205.9 kJ/mol
Entropy at 298.15 K (vibrations below 60 cm^-1 counted as 60): 318.6 J/(mol K)
Rotational constants (GHz): 8.675, 2.441, 2.033